Reaction enthalpies from bond strengths (calculated, isolated molecules, 298.15 K, bond dissociation enthalpies in kJ/mol, from a machine-learned potential, ±2 kJ/mol)

CSCC(N)CC(C)C + N -> CSCC(N)CN + CCC
Broken: C-C in CSCC(N)CC(C)C 366.8, N-H in N 448.6
Formed: C-N in CSCC(N)CN 361.7, C-H in CCC 411.8
ΔH = 815.4 - 773.5 = 41.9 kJ/mol

CSCC(N)CC(F)(F)F + C -> CSCC(C)N + CC(F)(F)F
Broken: C-C in CSCC(N)CC(F)(F)F 348.4, C-H in C 438.0
Formed: C-C in CSCC(C)N 341.6, C-H in CC(F)(F)F 444.0
ΔH = 786.4 - 785.6 = 0.8 kJ/mol